**Proton affinities (calculated, gas phase, 298.15 K, ±1.9 kJ/mol)**

**C=CC(=O)CCl**

ion formed       atom  proton affinity (kJ/mol)
C=CC(=[OH+])CCl  O     824.1

**C=CC(=O)COC(C)=O**

ion formed            atom  proton affinity (kJ/mol)
C=CC(=O)COC(C)=[OH+]  O     858.8
C=CC(=[OH+])COC(C)=O  O     857.5

**C=CC(=O)COC(F)(F)F**

ion formed              atom  proton affinity (kJ/mol)
C=CC(=[OH+])COC(F)(F)F  O     814.5

**C=CC(=O)CP(C)C**

ion formed          atom  proton affinity (kJ/mol)
C=CC(=O)C[PH+](C)C  P     962.0
C=CC(=[OH+])CP(C)C  O     868.4

**C=CC(=O)CS**

ion formed      atom  proton affinity (kJ/mol)
C=CC(=[OH+])CS  O     823.7

**C=CC(=O)CS(C)=O**

ion formed           atom  proton affinity (kJ/mol)
C=CC(=O)CS(C)=[OH+]  O     897.4